**Vibrations of C#Cc1scc(CO)c1C(=O)[C@@]1(NC)CC[C@H]2CCCC[C@@H]2C1, C19H25NO2S, calculated (gas phase, harmonic)**

Vibrational wavenumbers, cm⁻¹: 28, 29, 47, 66, 88, 105, 118, 126, 144, 164, 171, 177, 189, 196, 200, 218, 288, 299, 306, 330, 334, 340, 344, 373, 387, 398, 434, 446, 478, 492, 499, 513, 534, 541, 576, 579, 586, 605, 618, 679, 689, 698, 739, 776, 787, 789, 811, 825, 859, 876, 878, 883, 896, 916, 935, 977, 978, 991, 1008, 1021, 1045, 1060, 1067, 1081, 1096, 1110, 1114, 1124, 1137, 1140, 1159, 1170, 1180, 1187, 1204, 1213, 1235, 1244, 1272, 1279, 1284, 1292, 1312, 1326, 1333, 1349, 1363, 1372, 1378, 1380, 1381, 1384, 1389, 1396, 1412, 1418, 1449, 1461, 1471, 1477, 1485, 1489, 1490, 1494, 1495, 1505, 1507, 1509, 1512, 1530, 1568, 1700, 2158, 2975, 2988, 3001, 3003, 3009, 3017, 3020, 3021, 3030, 3041, 3054, 3057, 3059, 3072, 3077, 3077, 3079, 3093, 3104, 3114, 3124, 3240, 3455, 3566, 3745
Zero-point energy: 256.7 kcal/mol
Entropy at 298.15 K (vibrations below 60 cm^-1 counted as 60): 640.0 J/(mol K)
Rotational constants (GHz): 0.475, 0.144, 0.129